Conformers of NN[C@H]1CCCCCN1 (computed, gas phase, atoms numbered as in the SMILES, hydrogens last, ±0.4 kJ/mol)

conformer,shape,energy above the lowest (kJ/mol)
1,H10-N1-N2-C3 -152°; N1-N2-C3-C4 -176°,0.0
2,H10-N1-N2-C3 41°; N1-N2-C3-C4 -174°,7.4
3,H10-N1-N2-C3 -141°; N1-N2-C3-C4 -173°,7.9
4,H10-N1-N2-C3 155°; N1-N2-C3-C4 166°,9.5